# Computed electron affinities of radicals (gas phase, 298.15 K, from a machine-learned potential, ±0.6 kcal/mol)

radical,anion,electron affinity (kcal/mol)
[CH2]S(=O)(=O)c1cc(N(C)C)cc(S(C)(=O)=O)c1,[CH2-]S(=O)(=O)c1cc(N(C)C)cc(S(C)(=O)=O)c1,60.4